Calculated geometry and vibrations (isolated molecules, Å, at the energy minimum)

**C#CCC/N=C(\CB(O)O)OC, C7H12BNO3**

Harmonic vibrations (cm^-1): 30, 53, 70, 83, 114, 142, 174, 201, 240, 262, 315, 329, 340, 411, 434, 450, 519, 566, 598, 607, 640, 658, 677, 707, 792, 827, 852, 874, 913, 1028, 1035, 1047, 1083, 1106, 1109, 1170, 1186, 1217, 1234, 1242, 1275, 1296, 1360, 1379, 1390, 1445, 1451, 1474, 1477, 1489, 1511, 1523, 1742, 2175, 3033, 3036, 3052, 3060, 3088, 3100, 3142, 3151, 3166, 3464, 3776, 3853
Zero-point energy: 509.9 kJ/mol
Entropy at 298.15 K (vibrations below 60 cm^-1 counted as 60): 479.2 J/(mol K)
Rotational constants (GHz): 0.976, 0.850, 0.560

24
C#CCC/N=C(\CB(O)O)OC
H 3.184 -0.762 -0.914
O -1.506 1.111 -0.868
H 3.047 2.567 -0.425
C 0.149 1.366 0.764
C 0.394 -2.483 0.861
C 2.390 -1.259 -0.416
C 1.495 -1.833 0.154
C -2.530 0.372 -1.536
H 0.795 -3.129 1.643
B 1.253 1.878 -0.253
H -2.119 -0.526 -1.990
H -0.162 -3.111 0.164
H -0.373 2.256 1.131
C -0.881 0.464 0.159
C -0.565 -1.464 1.482
H -1.327 -2.010 2.038
H -2.922 1.044 -2.292
H 0.634 0.903 1.618
O 1.018 2.060 -1.579
H -0.018 -0.839 2.191
H -3.308 0.085 -0.834
N -1.230 -0.719 0.437
H 0.107 1.830 -1.790
O 2.476 2.200 0.253

**C#CCC/N=C(/CC(F)(F)F)OC, C8H10F3NO**

Harmonic vibrations (cm^-1): 33, 42, 49, 75, 110, 133, 152, 180, 194, 254, 286, 317, 345, 393, 409, 445, 533, 543, 549, 626, 634, 647, 654, 739, 817, 850, 860, 886, 950, 1027, 1061, 1082, 1121, 1137, 1180, 1181, 1210, 1245, 1269, 1275, 1302, 1334, 1363, 1384, 1395, 1472, 1474, 1484, 1510, 1514, 1522, 1736, 2172, 3044, 3054, 3062, 3099, 3100, 3116, 3128, 3163, 3167, 3461
Zero-point energy: 457.9 kJ/mol
Entropy at 298.15 K (vibrations below 60 cm^-1 counted as 60): 491.2 J/(mol K)
Rotational constants (GHz): 1.504, 0.438, 0.394

23
C#CCC/N=C(/CC(F)(F)F)OC
H -0.185 -0.854 2.126
H 1.494 1.659 2.549
H 3.781 -0.752 -0.044
N -0.450 0.898 0.942
F -3.181 1.135 -0.904
H 1.148 -1.303 -1.495
H -0.692 0.619 2.970
O -0.407 -1.137 -0.132
H 1.648 0.167 3.470
C -0.539 0.214 -0.119
C -0.065 0.228 2.171
F -2.601 -0.563 -2.090
H -0.476 -1.679 -2.147
H 0.313 -2.791 -1.016
F -2.569 1.410 -2.951
C 2.325 0.057 1.495
C 1.391 0.575 2.492
C 3.088 -0.375 0.666
C 0.176 -1.747 -1.280
H -0.744 1.985 -1.237
C -2.318 0.721 -1.830
H -0.252 0.608 -2.232
C -0.884 0.922 -1.404

**C#CCC/N=C(\CCC(=O)O)OC, C9H13NO3**

Harmonic vibrations (cm^-1): 14, 41, 48, 60, 85, 93, 148, 171, 195, 209, 259, 298, 324, 349, 424, 441, 485, 502, 518, 610, 630, 637, 649, 650, 695, 781, 803, 822, 955, 965, 970, 1052, 1065, 1081, 1095, 1113, 1169, 1185, 1209, 1230, 1232, 1257, 1298, 1304, 1329, 1337, 1375, 1400, 1430, 1467, 1473, 1479, 1488, 1490, 1510, 1514, 1747, 1813, 2174, 3039, 3055, 3061, 3064, 3075, 3083, 3113, 3124, 3134, 3155, 3165, 3465, 3768
Zero-point energy: 558.9 kJ/mol
Entropy at 298.15 K (vibrations below 60 cm^-1 counted as 60): 507.3 J/(mol K)
Rotational constants (GHz): 0.908, 0.515, 0.376

26
C#CCC/N=C(\CCC(=O)O)OC
O -0.127 -1.131 -3.569
H -0.243 -2.087 -3.491
C 1.014 -2.335 2.644
C -2.550 1.959 0.105
H -3.239 2.548 -0.491
H 1.432 0.957 -3.041
C 0.587 0.776 -2.375
H 2.537 -3.532 3.822
C 0.562 -0.106 1.676
H 1.169 2.354 -1.058
H 1.495 -0.151 1.112
H 0.780 0.341 2.646
H -0.895 -1.491 2.430
O 0.525 -1.451 -1.451
C 0.053 -1.532 1.894
H -2.392 2.418 1.078
C -0.317 1.232 -0.073
H -0.273 1.276 -2.815
N -0.481 0.675 1.049
O -1.335 1.927 -0.638
H -0.133 -1.989 0.922
H 1.718 0.760 -0.548
C 0.885 1.304 -0.978
C 1.828 -2.967 3.271
H -2.933 0.952 0.256
C 0.334 -0.706 -2.378